Deprotonation enthalpies (computed, isolated molecules, 298.15 K, ±0.5 kcal/mol)

C=CCNCC=C

{"ion_formed": "C=CC[N-]CC=C", "atom": "N", "deprotonation_enthalpy_kcal_per_mol": 385.4}

COc1ccc(CC(O)C(O)C2CC2)cc1

{"ion_formed": "COc1ccc(CC([O-])C(O)C2CC2)cc1", "atom": "O", "deprotonation_enthalpy_kcal_per_mol": 356.5}
{"ion_formed": "COc1ccc(CC(O)C([O-])C2CC2)cc1", "atom": "O", "deprotonation_enthalpy_kcal_per_mol": 357.0}

NCCCCCCCO

{"ion_formed": "NCCCCCCC[O-]", "atom": "O", "deprotonation_enthalpy_kcal_per_mol": 373.1}
{"ion_formed": "[NH-]CCCCCCCO", "atom": "N", "deprotonation_enthalpy_kcal_per_mol": 394.2}

CSC1CC(C)CCC1NC(C)=O

{"ion_formed": "CSC1CC(C)CCC1[N-]C(C)=O", "atom": "N", "deprotonation_enthalpy_kcal_per_mol": 355.4}
{"ion_formed": "[CH2-]C(=O)NC1CCC(C)CC1SC", "atom": "C", "deprotonation_enthalpy_kcal_per_mol": 371.5}

N#CC1CCNCS1

{"ion_formed": "N#C[C-]1CCNCS1", "atom": "C", "deprotonation_enthalpy_kcal_per_mol": 360.1}

CN(CN)C(=O)CCN

{"ion_formed": "CN(CN)C(=O)[CH-]CN", "atom": "C", "deprotonation_enthalpy_kcal_per_mol": 369.3}
{"ion_formed": "CN(C[NH-])C(=O)CCN", "atom": "N", "deprotonation_enthalpy_kcal_per_mol": 378.9}
{"ion_formed": "CN(CN)C(=O)CC[NH-]", "atom": "N", "deprotonation_enthalpy_kcal_per_mol": 382.0}